Loss of water by substituent, computed (isolated molecules, 298.15 K, machine-learned potential, ±3 kJ/mol)

| substituent | molecule | product | reaction enthalpy (kJ/mol) |
| --- | --- | --- | --- |
| 4-fluorophenyl | C=C(C)CC(CO)c1ccc(F)cc1 | C=C(C)CC(=C)c1ccc(F)cc1 + O | 24.9 |
| allyl | C=CCC(CO)CC(=C)C | C=CCC(=C)CC(=C)C + O | 25.2 |
| 4-(trifluoromethyl)phenyl | C=C(C)CC(CO)c1ccc(C(F)(F)F)cc1 | C=C(C)CC(=C)c1ccc(C(F)(F)F)cc1 + O | 26.4 |
| cyclopropyl | C=C(C)CC(CO)C1CC1 | C=C(C)CC(=C)C1CC1 + O | 29.2 |
| cyclobutyl | C=C(C)CC(CO)C1CCC1 | C=C(C)CC(=C)C1CCC1 + O | 29.8 |
| H | C=C(C)CCCO | C=CCC(=C)C + O | 37.8 |